Pair of linked rings of single atoms of S, S24, computed:

Start (Å):
S (4.54, -0.02, -0.01); S (3.68, 2.17, 0.05); S (2.16, 3.76, -0.06); S (-0.05, 4.30, -0.01); S (-2.22, 3.93, -0.08); S (-3.63, 2.26, 0.07); S (-4.14, 0.02, -0.08); S (-3.78, -2.10, -0.06); S (-2.22, -3.90, -0.07); S (-0.03, -4.26, -0.08); S (2.11, -3.69, -0.01); S (3.69, -2.12, 0.01); S (9.03, 0.00, -0.04); S (8.15, 0.01, 2.12); S (6.63, 0.07, 3.68); S (4.61, -0.06, 4.28); S (2.24, 0.08, 3.83); S (0.78, -0.04, 2.14); S (0.11, 0.05, -0.02); S (0.74, 0.03, -2.10); S (2.20, -0.01, -3.96); S (4.53, 0.05, -4.24); S (6.60, -0.03, -3.75); S (8.21, -0.02, -2.19)

Relaxed: 2 S5, 2 S4 and 2 S3
Energy released: 461 kcal/mol, ±2%

Relaxed positions (Å):
S (4.32, 1.70, -0.63); S (2.31, 2.76, 2.45); S (3.63, 4.36, 2.49); S (3.29, 5.09, 0.65); S (1.14, 4.92, 0.52); S (0.71, 4.05, 2.30); S (-1.20, -2.98, 0.68); S (-0.65, -4.89, 0.12); S (1.35, -4.71, 0.32); S (1.68, -2.74, -0.51); S (-0.22, -2.18, -0.95); S (3.52, -0.02, -0.45); S (6.65, -2.36, -1.52); S (7.17, -0.89, -0.41); S (4.97, 0.72, 2.31); S (3.94, -0.68, 1.52); S (0.43, 0.07, 2.04); S (-1.38, 0.48, 1.62); S (-1.30, 1.57, -0.20); S (0.55, 1.69, -0.63); S (1.10, 0.02, -3.56); S (2.91, -0.19, -4.15); S (3.79, -1.82, -3.67); S (5.24, -3.49, -0.88)

Heated to 2200 K, 1.5 ps at each temperature: S5, S4, 3 S3 and 3 S2